Effects of one substituent (computed, isolated molecules, 298.15 K, machine-learned potential, ±0.6 kcal/mol):

Bond dissociation enthalpy:

| substituent | molecule | product | bond dissociation enthalpy (kcal/mol) |
| --- | --- | --- | --- |
| 4-(trifluoromethyl)phenyl | CS(=O)COC(=S)Cc1ccc(C(F)(F)F)cc1 | CS(=O)COC(=S)[CH]c1ccc(C(F)(F)F)cc1 + [H] | 82.5 |
| methyl | CCC(=S)OCS(C)=O | C[CH]C(=S)OCS(C)=O + [H] | 86.8 |
| isopropyl | CC(C)CC(=S)OCS(C)=O | CC(C)[CH]C(=S)OCS(C)=O + [H] | 87.8 |
| hydroxymethyl | CS(=O)COC(=S)CCO | CS(=O)COC(=S)[CH]CO + [H] | 88.9 |
| carboxy | CS(=O)COC(=S)CC(=O)O | CS(=O)COC(=S)[CH]C(=O)O + [H] | 89.9 |
| fluoromethyl | CS(=O)COC(=S)CCF | CS(=O)COC(=S)[CH]CF + [H] | 90.8 |
| H | CC(=S)OCS(C)=O | [CH2]C(=S)OCS(C)=O + [H] | 91.2 |

Deprotonation enthalpy:

| substituent | molecule | product | deprotonation enthalpy (kcal/mol) |
| --- | --- | --- | --- |
| carboxy | CC(=O)Oc1c[nH]c2cc(C(=O)O)ccc12 | CC(=O)Oc1c[n-]c2cc(C(=O)O)ccc12 | 335.3 |
| carbamoyl | CC(=O)Oc1c[nH]c2cc(C(N)=O)ccc12 | CC(=O)Oc1c[n-]c2cc(C(N)=O)ccc12 | 336.4 |
| bromo | CC(=O)Oc1c[nH]c2cc(Br)ccc12 | CC(=O)Oc1c[n-]c2cc(Br)ccc12 | 337.4 |
| chloro | CC(=O)Oc1c[nH]c2cc(Cl)ccc12 | CC(=O)Oc1c[n-]c2cc(Cl)ccc12 | 338.0 |
| ethynyl | C#Cc1ccc2c(OC(C)=O)c[nH]c2c1 | C#Cc1ccc2c(OC(C)=O)c[n-]c2c1 | 338.3 |
| methylthio | CSc1ccc2c(OC(C)=O)c[nH]c2c1 | CSc1ccc2c(OC(C)=O)c[n-]c2c1 | 339.0 |
| fluoro | CC(=O)Oc1c[nH]c2cc(F)ccc12 | CC(=O)Oc1c[n-]c2cc(F)ccc12 | 340.0 |
| aminomethyl | CC(=O)Oc1c[nH]c2cc(CN)ccc12 | CC(=O)Oc1c[n-]c2cc(CN)ccc12 | 341.2 |
| tert-butyl | CC(=O)Oc1c[nH]c2cc(C(C)(C)C)ccc12 | CC(=O)Oc1c[n-]c2cc(C(C)(C)C)ccc12 | 343.2 |
| ethyl | CCc1ccc2c(OC(C)=O)c[nH]c2c1 | CCc1ccc2c(OC(C)=O)c[n-]c2c1 | 343.6 |
| dimethylamino | CC(=O)Oc1c[nH]c2cc(N(C)C)ccc12 | CC(=O)Oc1c[n-]c2cc(N(C)C)ccc12 | 345.1 |
| amino | CC(=O)Oc1c[nH]c2cc(N)ccc12 | CC(=O)Oc1c[n-]c2cc(N)ccc12 | 345.4 |